Computed electron affinities of radicals (gas phase, 298.15 K, ±0.5 kcal/mol)

radical: anion; electron affinity (kcal/mol)
- COC(=O)[CH]C(N)CC(=O)O: COC(=O)[CH-]C(N)CC(=O)O; 55.6
- COC(=O)CC(N)[CH]C(=O)O: COC(=O)CC(N)[CH-]C(=O)O; 45.7
- COC(=O)CC(N)CC([O])=O: COC(=O)CC(N)CC(=O)[O-]; 85.3
- COC(=O)[CH]C(N)CC(F)(F)F: COC(=O)[CH-]C(N)CC(F)(F)F; 48.4
- COC(=O)CC([NH])CC(F)(F)F: COC(=O)CC([NH-])CC(F)(F)F; 34.3
- COC(=O)[CH]C(N)CC(N)=O: COC(=O)[CH-]C(N)CC(N)=O; 51.4
- COC(=O)CC(N)[CH]C(N)=O: COC(=O)CC(N)[CH-]C(N)=O; 40.2
- COC(=O)CC(N)CC([NH])=O: COC(=O)CC(N)CC([NH-])=O; 72.4
- COC(=O)[CH]C(N)CC1CC1: COC(=O)[CH-]C(N)CC1CC1; 40.9
- COC(=O)CC([NH])CC1CC1: COC(=O)CC([NH-])CC1CC1; 25.9
- COC(=O)[CH]C(N)CC=O: COC(=O)[CH-]C(N)CC=O; 49.5
- COC(=O)CC([NH])CC=O: COC(=O)CC([NH-])CC=O; 35.5
- COC(=O)CC(N)[CH]C=O: COC(=O)CC(N)[CH-]C=O; 47.6
- COC(=O)[CH]C(N)CCN: COC(=O)[CH-]C(N)CCN; 42.1
- COC(=O)CC([NH])CCN: COC(=O)CC([NH-])CCN; 32.1
- COC(=O)CC(N)CC[NH]: COC(=O)CC(N)CC[NH-]; 27.1